# Geometry of C#CCC[C@@H](C)P(=O)(O)O, C6H11O3P (computed, isolated molecules, Å, at the energy minimum)

Rotational constants (GHz): 1.795, 0.751, 0.698

21
C#CCC[C@@H](C)P(=O)(O)O
O 0.2882 2.2716 -1.4111
C -0.7421 0.3245 0.9537
C 0.4305 -2.7703 2.1463
H -1.2588 -0.3276 -2.4335
H -1.7169 -0.1156 1.1714
H -1.9897 0.9311 -1.4350
H 0.9060 3.0062 -1.3522
H -2.2962 -0.7706 -1.0750
O 2.2057 1.0293 -0.2454
C -1.5434 -0.0619 -1.4174
C -0.3458 -0.1003 -0.4657
H 0.0466 -1.1206 -0.4266
H -0.0786 0.2732 3.0018
C 0.3631 -1.5667 2.1164
C 0.2515 -0.1110 2.0361
H 2.2668 0.0587 -2.5797
O 1.3297 0.2640 -2.5141
H 1.2341 0.3135 1.8298
H 0.5031 -3.8284 2.1883
P 1.0124 0.8923 -1.0833
H -0.8662 1.4084 0.9951